Computed proton affinities (gas phase, 298.15 K, ±2 kJ/mol)

CC(=O)NN1CCC(C(=O)O)CC1=O:

| ion formed | atom | proton affinity (kJ/mol) |
| --- | --- | --- |
| CC(=O)NN1CCC(C(=O)O)CC1=[OH+] | O | 915.6 |
| CC(=[OH+])NN1CCC(C(=O)O)CC1=O | O | 909.3 |

CC(=O)NN1CCC(C(C)=O)CC1=O:

| ion formed | atom | proton affinity (kJ/mol) |
| --- | --- | --- |
| CC(=O)C1CCN(NC(C)=[OH+])C(=O)C1 | O | 938.2 |
| CC(=O)NN1CCC(C(C)=O)CC1=[OH+] | O | 923.7 |

CC(=O)NN1CCC(C(C)C)CC1=O:

| ion formed | atom | proton affinity (kJ/mol) |
| --- | --- | --- |
| CC(=O)NN1CCC(C(C)C)CC1=[OH+] | O | 922.9 |
| CC(=[OH+])NN1CCC(C(C)C)CC1=O | O | 916.1 |

CC(=O)NN1CCC(C)CC1=O:

| ion formed | atom | proton affinity (kJ/mol) |
| --- | --- | --- |
| CC(=O)NN1CCC(C)CC1=[OH+] | O | 913.8 |
| CC(=[OH+])NN1CCC(C)CC1=O | O | 910.7 |

CC(=O)NN1CCC(C2CC2)CC1=O:

| ion formed | atom | proton affinity (kJ/mol) |
| --- | --- | --- |
| CC(=O)NN1CCC(C2CC2)CC1=[OH+] | O | 919.7 |
| CC(=[OH+])NN1CCC(C2CC2)CC1=O | O | 891.0 |

CC(=O)NN1CCC(C=O)CC1=O:

| ion formed | atom | proton affinity (kJ/mol) |
| --- | --- | --- |
| CC(=O)NN1CCC(C=O)CC1=[OH+] | O | 908.0 |
| CC(=[OH+])NN1CCC(C=O)CC1=O | O | 892.2 |